**Calculated enthalpies of isomers (gas phase, 298.15 K, ±1.3 kJ/mol)**

C6H9ClO3S:

| isomer | enthalpy above the lowest of these (kJ/mol) |
| --- | --- |
| CC(=O)OCOC(=S)CCCl | 31.1 |
| O=C(O)CCOC(=S)CCCl | 0.0 |
| C[S@@](=O)C(=O)CCC(=O)CCl | 119.0 |

C9H14F3NOS:

| isomer | enthalpy above the lowest of these (kJ/mol) |
| --- | --- |
| FC(F)(F)O[C@@H]1CSC[C@H]2CNCC[C@@H]21 | 0.0 |
| FC(F)(F)O[C@@H]1CSC[C@H]2CNCC[C@H]21 | 33.7 |
| FC(F)(F)O[C@@H]1CSC[C@@H]2CNCC[C@H]21 | 7.9 |
| FC(F)(F)O[C@@H]1CSC[C@@H]2CNCC[C@@H]21 | 19.1 |

C11H16ClNO7S2:

| isomer | enthalpy above the lowest of these (kJ/mol) |
| --- | --- |
| COC(=O)[C@@H](OC(=O)[C@@H]1SO[C@](Cl)(CSC)[C@@H]1CO)C(N)=O | 7.9 |
| COC(=O)[C@@H](OC(=O)[C@@H]1SO[C@@](Cl)(CSC)[C@@H]1CO)C(N)=O | 10.6 |
| COC(=O)[C@@H](OC(=O)[C@@H]1SO[C@@](Cl)(CSC)[C@H]1CO)C(N)=O | 8.6 |
| COC(=O)[C@@H](OC(=O)[C@@H]1SO[C@](Cl)(CSC)[C@H]1CO)C(N)=O | 0.0 |